Bond lengths and angles of C[C@@]12CCN[C@H](Cl)[C@H]1CSCN2, calculated (isolated molecules, atoms numbered as in the SMILES, hydrogens last)

| bond | length (Å) |
| --- | --- |
| C1-C2 | 1.528 |
| C2-C3 | 1.528 |
| C3-C4 | 1.518 |
| C4-N5 | 1.462 |
| N5-C6 | 1.443 |
| C6-Cl7 | 1.796 |
| C6-C8 | 1.524 |
| C8-C9 | 1.523 |
| C9-S10 | 1.808 |
| S10-C11 | 1.826 |
| C11-N12 | 1.442 |
| C8-C2 | 1.553 |
| N12-C2 | 1.469 |

| angle | value (degrees) |
| --- | --- |
| C1-C2-C3 | 109.8 |
| C1-C2-C8 | 112.8 |
| C1-C2-N12 | 108.1 |
| C3-C2-C8 | 108.0 |
| C3-C2-N12 | 106.6 |
| C8-C2-N12 | 111.3 |
| C2-C3-C4 | 112.2 |
| C3-C4-N5 | 109.5 |
| C4-N5-C6 | 112.5 |
| N5-C6-Cl7 | 106.9 |
| N5-C6-C8 | 109.7 |
| Cl7-C6-C8 | 111.1 |
| C6-C8-C9 | 113.1 |
| C6-C8-C2 | 110.0 |